**Deprotonation enthalpies of CC1CCCC(CN)N1, calculated (gas phase, 298.15 K, ±2 kJ/mol)**

ion formed: atom, deprotonation enthalpy (kJ/mol)
CC1CCCC(CN)[N-]1: N, 1599.4
CC1CCCC(C[NH-])N1: N, 1637.2